**Conformers (computed, gas phase, atoms numbered as in the SMILES, hydrogens last, ±0.4 kJ/mol)**

COC(=O)/C=C(/C)O:

conformer	shape	ΔE (kJ/mol)
1	C1-O2-C3-O4 0°; O2-C3-C5-C6 180°; C5-C6-O8-H16 0°; hydrogen bond O8-H···O4 1.72 Å	0.00
2	C1-O2-C3-O4 0°; O2-C3-C5-C6 0°; C5-C6-O8-H16 0°	18.62
3	C1-O2-C3-O4 180°; O2-C3-C5-C6 -180°; C5-C6-O8-H16 0°; hydrogen bond O8-H···O4 1.65 Å	25.94

16
COC(=O)/C=C(/C)O conformer 1, 0.00 kJ/mol
C -3.1504 -0.1421 -0.4273
O -1.9488 -0.4984 0.2646
C -0.8352 0.0571 -0.2250
O -0.8556 0.8134 -1.1908
C 0.3592 -0.3265 0.4943
C 1.5674 0.1527 0.1096
C 2.8468 -0.1915 0.7861
O 1.7281 0.9823 -0.9199
H -3.0938 -0.4531 -1.4671
H -3.3077 0.9321 -0.3846
H -3.9458 -0.6679 0.0874
H 0.2765 -0.9964 1.3326
H 3.3279 0.7192 1.1399
H 2.6794 -0.8627 1.6226
H 3.5198 -0.6624 0.0710
H 0.8323 1.1442 -1.2934

16
COC(=O)/C=C(/C)O conformer 2, 18.62 kJ/mol
C 1.6357 2.3533 0.3841
O 0.9292 1.1102 0.2954
C -0.1770 1.1412 -0.5098
O -0.5083 2.1473 -1.0848
C -0.8699 -0.1374 -0.5798
C -0.5205 -1.2782 0.0550
C -1.2926 -2.5450 -0.0740
O 0.5375 -1.4208 0.8654
H 2.4671 2.1696 1.0549
H 0.9841 3.1268 0.7795
H 1.9909 2.6521 -0.5978
H -1.7443 -0.1421 -1.2088
H -2.1377 -2.4231 -0.7439
H -0.6407 -3.3318 -0.4507
H -1.6493 -2.8553 0.9071
H 0.9958 -0.5668 0.9082

16
COC(=O)/C=C(/C)O conformer 3, 25.94 kJ/mol
C -2.6537 0.3820 -0.4655
O -2.2116 -0.0021 0.8331
C -0.9019 -0.1867 1.0588
O -0.5745 -0.5150 2.1930
C 0.0573 0.0001 -0.0118
C 1.3812 -0.1970 0.2358
C 2.4411 -0.0332 -0.7963
O 1.8519 -0.5537 1.4199
H -3.7323 0.4597 -0.3916
H -2.3943 -0.3715 -1.2071
H -2.2389 1.3471 -0.7511
H -0.2415 0.2888 -1.0031
H 2.9894 -0.9678 -0.9033
H 2.0176 0.2513 -1.7546
H 3.1487 0.7277 -0.4709
H 1.0615 -0.6297 2.0147

COC(=O)/C=C(\C)O:

conformer	shape	ΔE (kJ/mol)
1	C1-O2-C3-O4 0°; O2-C3-C5-C6 -180°; C5-C6-O8-H16 0°	0.00
2	C1-O2-C3-O4 0°; O2-C3-C5-C6 179°; C5-C6-O8-H16 180°	2.05
3	C1-O2-C3-O4 0°; O2-C3-C5-C6 2°; C5-C6-O8-H16 0°	6.40
4	C1-O2-C3-O4 0°; O2-C3-C5-C6 0°; C5-C6-O8-H16 -180°	15.74

16
COC(=O)/C=C(\C)O conformer 1, 0.00 kJ/mol
C 0.9275 -1.9743 -2.1400
O 0.1537 -1.7366 -0.9626
C 0.2179 -0.4674 -0.5046
O 0.8735 0.3912 -1.0508
C -0.5953 -0.3195 0.6967
C -0.7103 0.8481 1.3561
C -0.0620 2.1428 0.9990
O -1.4723 0.9584 2.4699
H 0.5908 -1.3354 -2.9524
H 1.9795 -1.7778 -1.9494
H 0.7716 -3.0187 -2.3847
H -1.1153 -1.2003 1.0479
H -0.3529 2.8970 1.7241
H -0.3563 2.4522 -0.0005
H 1.0196 2.0357 0.9851
H -1.8699 0.1047 2.6661

16
COC(=O)/C=C(\C)O conformer 2, 2.05 kJ/mol
C 2.5498 1.8204 -0.3025
O 1.1351 1.6878 -0.4521
C 0.6468 0.4883 -0.0723
O 1.3599 -0.3888 0.3627
C -0.8012 0.4599 -0.2744
C -1.5864 -0.5957 -0.0084
C -1.1789 -1.9238 0.5287
O -2.9147 -0.4498 -0.2563
H 3.0666 1.0852 -0.9142
H 2.7840 2.8257 -0.6331
H 2.8380 1.6803 0.7362
H -1.2565 1.3555 -0.6685
H -1.4616 -2.7042 -0.1804
H -1.7042 -2.1131 1.4668
H -0.1104 -1.9614 0.7003
H -3.3661 -1.2663 -0.0325

16
COC(=O)/C=C(\C)O conformer 3, 6.40 kJ/mol
C -1.5448 2.1947 -0.3130
O -0.7683 0.9946 -0.2439
C -0.0991 0.8407 0.9158
O -0.1617 1.6533 1.8098
C 0.7037 -0.3778 1.0252
C 0.9142 -1.3582 0.1276
C 0.3999 -1.5067 -1.2602
O 1.7049 -2.4171 0.4415
H -2.2791 2.2176 0.4875
H -0.9028 3.0674 -0.2299
H -2.0323 2.1677 -1.2809
H 1.1847 -0.4559 1.9922
H 1.2461 -1.6561 -1.9294
H -0.1750 -0.6467 -1.5710
H -0.2182 -2.4026 -1.3127
H 2.0279 -2.3152 1.3414

16
COC(=O)/C=C(\C)O conformer 4, 15.74 kJ/mol
C 1.6907 1.3210 1.5335
O 0.7523 0.6327 0.7028
C 1.0945 -0.6474 0.4321
O 2.1064 -1.1493 0.8637
C 0.1455 -1.3582 -0.4179
C -0.9959 -0.8818 -0.9420
C -1.5765 0.4908 -0.7829
O -1.7092 -1.7480 -1.7099
H 2.6720 1.3361 1.0671
H 1.3010 2.3272 1.6402
H 1.7686 0.8350 2.5024
H 0.4195 -2.3791 -0.6348
H -2.5212 0.5681 -1.3209
H -1.7536 0.7172 0.2647
H -0.8955 1.2457 -1.1661
H -2.4986 -1.3100 -2.0322

Cc1ncccc1C[C@@H](NCc1ccccc1)[C@@H](O)n1ccnc1:

conformer	shape	ΔE (kJ/mol)
1	C6-C7-C8-C9 -30°; C7-C8-C9-N10 177°; C8-C9-N10-C11 -82°; C9-N10-C11-C12 175°; N10-C11-C12-C13 -117°; hydrogen bond O19-H···N10 2.04 Å	0.00
2	C6-C7-C8-C9 105°; C7-C8-C9-N10 137°; C8-C9-N10-C11 -144°; C9-N10-C11-C12 -69°; N10-C11-C12-C13 -64°; hydrogen bond O19-H···N10 2.13 Å	5.08
3	C6-C7-C8-C9 -91°; C7-C8-C9-N10 54°; C8-C9-N10-C11 -104°; C9-N10-C11-C12 -169°; N10-C11-C12-C13 -90°	8.34
4	C6-C7-C8-C9 110°; C7-C8-C9-N10 162°; C8-C9-N10-C11 -74°; C9-N10-C11-C12 -70°; N10-C11-C12-C13 -35°	8.36
5	C6-C7-C8-C9 109°; C7-C8-C9-N10 -179°; C8-C9-N10-C11 -144°; C9-N10-C11-C12 176°; N10-C11-C12-C13 65°	10.45

C=C/C=C(\Cl)C(=O)c1ccc(N)cc1:

conformer	shape	ΔE (kJ/mol)
1	C1-C2-C3-C4 -179°; C3-C4-C6-O7 -147°; C4-C6-C8-C9 -152°; C10-C11-N12-H21 -25°	0.00
2	C1-C2-C3-C4 180°; C3-C4-C6-O7 34°; C4-C6-C8-C9 25°; C10-C11-N12-H21 -25°	1.60
3	C1-C2-C3-C4 -180°; C3-C4-C6-O7 37°; C4-C6-C8-C9 -161°; C10-C11-N12-H21 -24°	1.63

COc1ccc([C@@H]2C=C([S@@](C)=O)C2)cc1:

conformer	shape	ΔE (kJ/mol)
1	C1-O2-C3-C4 1°; C5-C6-C7-C8 -142°; C8-C9-S10-C11 -121°	0.00
2	C1-O2-C3-C4 1°; C5-C6-C7-C8 23°; C8-C9-S10-C11 -122°	0.13
3	C1-O2-C3-C4 179°; C5-C6-C7-C8 26°; C8-C9-S10-C11 -122°	0.21
4	C1-O2-C3-C4 179°; C5-C6-C7-C8 -150°; C8-C9-S10-C11 -122°	0.23

COc1ccc([C@@H]2C=C([S@](C)=O)C2)cc1:

conformer	shape	ΔE (kJ/mol)
1	C1-O2-C3-C4 -180°; C5-C6-C7-C8 -155°; C8-C9-S10-C11 121°	0.00
2	C1-O2-C3-C4 -180°; C5-C6-C7-C8 43°; C8-C9-S10-C11 121°	0.01
3	C1-O2-C3-C4 179°; C5-C6-C7-C8 -142°; C8-C9-S10-C11 120°	0.16